# Calculated vibrations (gas phase, harmonic)

## Cc1c(C(C)C)nnc(NC(=O)c2cn[nH]n2)c1N, C11H15N7O

Frequencies (harmonic, cm-1): 35, 37, 49, 64, 96, 109, 132, 175, 188, 208, 216, 237, 249, 267, 288, 300, 319, 344, 365, 417, 449, 478, 500, 515, 556, 561, 570, 596, 651, 672, 675, 682, 721, 726, 770, 789, 795, 888, 896, 897, 915, 938, 980, 990, 1013, 1030, 1051, 1079, 1100, 1136, 1150, 1173, 1208, 1214, 1234, 1245, 1257, 1276, 1322, 1339, 1364, 1371, 1401, 1413, 1416, 1418, 1428, 1482, 1490, 1494, 1494, 1502, 1505, 1508, 1521, 1546, 1589, 1596, 1621, 1680, 1738, 3024, 3032, 3040, 3045, 3078, 3111, 3113, 3119, 3140, 3166, 3295, 3457, 3562, 3653, 3670
Zero-point energy: 719 kJ/mol
Entropy at 298.15 K (vibrations below 60 cm^-1 counted as 60): 562.5 J/(mol K)
Rotational constants (GHz): 1.049, 0.165, 0.148

## Cc1c([C@@H](C)[C@@H]2CC[C@@H]3N[C@H]3[C@H]2C(F)F)ccc2c1OC[C@@H](F)C2, C19H24F3NO

Frequencies (harmonic, cm-1): 21, 31, 41, 63, 69, 81, 94, 117, 144, 151, 156, 178, 183, 210, 224, 233, 266, 276, 310, 324, 334, 340, 350, 369, 389, 413, 437, 451, 464, 499, 512, 526, 530, 534, 560, 576, 645, 659, 683, 756, 761, 774, 787, 818, 829, 865, 870, 889, 906, 910, 924, 945, 954, 966, 981, 1011, 1020, 1029, 1044, 1049, 1054, 1062, 1076, 1084, 1101, 1110, 1118, 1128, 1138, 1158, 1168, 1176, 1184, 1192, 1202, 1215, 1229, 1245, 1252, 1256, 1258, 1276, 1286, 1292, 1320, 1323, 1328, 1333, 1343, 1350, 1353, 1365, 1375, 1378, 1394, 1408, 1412, 1414, 1416, 1428, 1444, 1462, 1484, 1493, 1495, 1497, 1502, 1507, 1509, 1515, 1519, 1530, 1622, 1657, 3023, 3028, 3033, 3036, 3040, 3040, 3048, 3053, 3062, 3073, 3100, 3100, 3101, 3109, 3114, 3128, 3130, 3135, 3138, 3165, 3166, 3171, 3190, 3505
Zero-point energy: 1063 kJ/mol
Entropy at 298.15 K (vibrations below 60 cm^-1 counted as 60): 644.2 J/(mol K)
Rotational constants (GHz): 0.478, 0.134, 0.122

## Cc1c([C@@H](C)CC(N)=O)nnc(C(C)(F)F)c1C#N, C12H14F2N4O

Frequencies (harmonic, cm-1): 26, 29, 40, 52, 75, 96, 128, 138, 156, 178, 197, 209, 219, 244, 250, 251, 261, 293, 312, 332, 365, 387, 410, 425, 461, 491, 509, 515, 538, 570, 587, 610, 642, 644, 666, 704, 723, 816, 858, 874, 902, 930, 959, 966, 997, 1042, 1059, 1072, 1092, 1115, 1128, 1170, 1180, 1200, 1232, 1235, 1275, 1281, 1313, 1343, 1374, 1409, 1416, 1422, 1430, 1439, 1449, 1466, 1484, 1490, 1496, 1501, 1503, 1514, 1588, 1606, 1632, 1755, 2285, 3037, 3046, 3047, 3077, 3097, 3112, 3114, 3117, 3130, 3152, 3169, 3178, 3608, 3747
Zero-point energy: 668 kJ/mol
Entropy at 298.15 K (vibrations below 60 cm^-1 counted as 60): 593.3 J/(mol K)
Rotational constants (GHz): 0.614, 0.239, 0.222

## Cc1c([C@@H]([C@@H]2C[C@@H]2NN)C(F)(F)F)noc1N(O)C=O, C10H13F3N4O3

Frequencies (harmonic, cm-1): 8, 25, 37, 40, 52, 77, 82, 94, 119, 132, 153, 191, 210, 236, 267, 277, 296, 311, 313, 344, 356, 374, 393, 422, 449, 478, 512, 534, 562, 581, 586, 650, 673, 684, 737, 782, 830, 843, 864, 871, 884, 915, 950, 978, 980, 996, 1025, 1041, 1062, 1073, 1076, 1134, 1139, 1153, 1175, 1189, 1196, 1203, 1220, 1246, 1262, 1301, 1321, 1329, 1357, 1381, 1402, 1408, 1430, 1437, 1474, 1492, 1502, 1511, 1512, 1515, 1576, 1694, 1698, 1727, 3052, 3069, 3086, 3113, 3115, 3143, 3172, 3189, 3242, 3434, 3538, 3544, 3581
Zero-point energy: 650 kJ/mol
Entropy at 298.15 K (vibrations below 60 cm^-1 counted as 60): 611.7 J/(mol K)
Rotational constants (GHz): 0.683, 0.174, 0.167